Computed geometry (isolated molecules, Å, at the energy minimum):

13
C3H8ClN
H 2.740 -0.651 -0.074
N 1.956 -0.206 -0.529
H 0.567 -1.437 0.353
H -1.772 0.476 1.197
H -1.958 -1.011 0.269
C 0.756 -0.378 0.202
Cl 0.887 0.263 1.934
C -1.752 0.057 0.194
H -0.427 -0.074 -1.502
H -2.555 0.511 -0.384
C -0.412 0.303 -0.478
H -0.201 1.374 -0.530
H 2.173 0.774 -0.652

Structure: CC[C@@H](N)Cl

20
C6H11ClO2
C 2.098 0.344 -2.254
C -1.445 0.693 3.144
O 0.357 -0.573 1.711
H 1.828 -0.081 -3.221
H 0.852 -1.529 -0.667
O -1.681 0.373 1.766
H -1.252 -0.215 3.709
H -0.592 1.359 3.234
H -1.754 0.059 -0.640
H 2.590 1.299 -2.432
H -0.156 -1.247 -2.085
C 0.869 0.511 -1.371
H 2.820 -0.324 -1.785
Cl -1.953 -2.215 -0.140
H 0.172 1.212 -1.838
H 1.164 0.943 -0.414
C -1.048 -0.668 -0.247
C 0.167 -0.821 -1.134
H -2.351 1.177 3.487
C -0.684 -0.296 1.178

Structure: CCC[C@@H](Cl)C(=O)OC

19
C6H11ClO
C -0.058 -1.093 -0.246
O 1.479 -2.987 0.225
C -1.345 2.576 -0.078
H -0.595 -1.473 0.622
H 0.565 0.752 0.577
H -1.933 0.668 0.730
H -2.032 0.762 -1.016
H 1.492 -1.738 1.946
H -2.333 3.024 0.000
Cl -0.937 -1.739 -1.674
C 2.014 -1.920 1.014
C 1.328 -1.656 -0.250
H -0.861 2.985 -0.965
H 0.447 0.765 -1.177
H 1.921 -1.423 -1.129
C -1.429 1.059 -0.158
C -0.051 0.424 -0.266
H -0.765 2.889 0.791
H 3.094 -1.875 1.055

Structure: CCC[C@@H](Cl)[C@H]1CO1

18
C6H10ClN
C 0.804 -1.320 0.276
H -0.363 0.327 1.005
C 0.341 -2.298 1.345
H -0.450 2.667 -1.878
C -0.752 2.001 -1.073
H -1.753 1.634 -1.299
C 0.217 0.823 -0.969
H 0.969 -1.846 -0.665
C -0.207 -0.204 0.061
C -0.790 2.757 0.179
H 1.219 1.189 -0.754
H 1.762 -0.881 0.564
H 1.067 -3.094 1.495
N -0.794 3.334 1.181
H 0.195 -1.792 2.300
H -1.173 -0.621 -0.236
H -0.607 -2.758 1.065
Cl 0.314 0.081 -2.599

Structure: CCC[C@@H](Cl)CC#N

20
C6H11ClO2
C 0.104 0.426 -1.360
H -2.181 0.690 -2.918
H 1.982 0.443 3.220
H -2.180 1.960 -1.697
Cl 2.765 -0.035 -1.072
C 1.337 -0.918 1.734
H 0.258 0.103 3.262
H 0.298 0.219 -2.413
C -2.321 0.890 -1.855
H -3.351 0.647 -1.601
H -1.513 0.284 0.045
H -1.508 -0.981 -1.168
H 0.959 -1.445 -0.638
O 1.703 -2.024 1.450
C -1.340 0.087 -1.014
C 1.238 -0.344 3.112
H 1.418 -1.124 3.842
O 0.951 0.006 0.809
C 1.086 -0.371 -0.542
H 0.299 1.487 -1.195

Structure: CCC[C@@H](Cl)OC(C)=O

18
C5H8ClF3O
C -1.731 -2.064 -0.458
C -0.097 1.025 0.076
H -0.136 1.811 0.831
H 1.325 -0.214 1.103
C -1.265 0.102 0.314
H -1.182 -0.432 1.257
F -1.787 -2.756 -1.578
H 3.358 0.730 0.007
H 1.267 -0.478 -0.628
C 1.239 0.295 0.140
H -0.234 1.500 -0.897
H 2.349 1.762 -1.002
C 2.406 1.255 -0.040
F -0.878 -2.674 0.373
F -2.925 -2.094 0.128
H 2.404 2.017 0.739
O -1.326 -0.816 -0.763
Cl -2.788 1.032 0.398

Structure: CCC[C@@H](Cl)OC(F)(F)F